## Computed conformers (gas phase, atoms numbered as in the SMILES, hydrogens last, from a machine-learned potential, ±0.4 kJ/mol)

### CCC[C@H](C(=O)O)[C@H]1CO1

conformer: shape, relative energy (kJ/mol)
1: C1-C2-C3-C4 180°; C2-C3-C4-C5 -66°; C3-C4-C5-O6 -48°; C4-C5-O7-H19 178°; C3-C4-C8-C9 85°, 0.0
2: C1-C2-C3-C4 -62°; C2-C3-C4-C5 -61°; C3-C4-C5-O6 -63°; C4-C5-O7-H19 -180°; C3-C4-C8-C9 -143°, 0.4
3: C1-C2-C3-C4 62°; C2-C3-C4-C5 -179°; C3-C4-C5-O6 -101°; C4-C5-O7-H19 -177°; C3-C4-C8-C9 -153°, 1.0
4: C1-C2-C3-C4 62°; C2-C3-C4-C5 178°; C3-C4-C5-O6 -35°; C4-C5-O7-H19 177°; C3-C4-C8-C9 -157°, 2.2
5: C1-C2-C3-C4 -177°; C2-C3-C4-C5 69°; C3-C4-C5-O6 20°; C4-C5-O7-H19 -178°; C3-C4-C8-C9 -134°, 3.6

### CCC[C@H](C(=O)O)[C@@H]1CO1

1: C1-C2-C3-C4 -179°; C2-C3-C4-C5 -61°; C3-C4-C5-O6 -64°; C4-C5-O7-H19 180°; C3-C4-C8-C9 -93°, 0.0
2: C1-C2-C3-C4 -61°; C2-C3-C4-C5 -59°; C3-C4-C5-O6 -69°; C4-C5-O7-H19 -180°; C3-C4-C8-C9 -93°, 0.8
3: C1-C2-C3-C4 180°; C2-C3-C4-C5 -73°; C3-C4-C5-O6 -19°; C4-C5-O7-H19 178°; C3-C4-C8-C9 26°, 1.3
4: C1-C2-C3-C4 178°; C2-C3-C4-C5 -175°; C3-C4-C5-O6 -87°; C4-C5-O7-H19 -178°; C3-C4-C8-C9 -97°, 1.4
5: C1-C2-C3-C4 -179°; C2-C3-C4-C5 -57°; C3-C4-C5-O6 104°; C4-C5-O7-H19 -13°; C3-C4-C8-C9 145°; hydrogen bond O7-H···O10 1.84 Å, 3.0

### COC(=O)[C@H](N)C(=O)OCC(F)(F)F

1: C1-O2-C3-O4 1°; O2-C3-C5-N6 165°; C3-C5-N6-H19 38°; C3-C5-C7-O8 85°; C5-C7-O9-C10 175°, 0.0
2: C1-O2-C3-O4 2°; O2-C3-C5-N6 -133°; C3-C5-N6-H19 -163°; C3-C5-C7-O8 134°; C5-C7-O9-C10 -176°, 1.7
3: C1-O2-C3-O4 2°; O2-C3-C5-N6 171°; C3-C5-N6-H19 65°; C3-C5-C7-O8 -118°; C5-C7-O9-C10 -177°, 3.2
4: C1-O2-C3-O4 1°; O2-C3-C5-N6 166°; C3-C5-N6-H19 57°; C3-C5-C7-O8 -113°; C5-C7-O9-C10 179°, 3.6
5: C1-O2-C3-O4 4°; O2-C3-C5-N6 -152°; C3-C5-N6-H19 -44°; C3-C5-C7-O8 -6°; C5-C7-O9-C10 -179°, 6.3

### N#Cc1ccc(-c2cccc(CN)c2)cc1

1: C5-C6-C7-C8 38°; C10-C11-C12-N13 -149°; C11-C12-N13-H24 69°, 0.0
2: C5-C6-C7-C8 142°; C10-C11-C12-N13 46°; C11-C12-N13-H24 67°, 0.6
3: C5-C6-C7-C8 -141°; C10-C11-C12-N13 -81°; C11-C12-N13-H24 -57°, 1.4
4: C5-C6-C7-C8 -142°; C10-C11-C12-N13 87°; C11-C12-N13-H24 -59°, 1.7

### CCCOCc1ccco1

1: C1-C2-C3-O4 -64°; C2-C3-O4-C5 171°; C3-O4-C5-C6 64°; O4-C5-C6-C7 -111°, 0.0
2: C1-C2-C3-O4 -180°; C2-C3-O4-C5 180°; C3-O4-C5-C6 -66°; O4-C5-C6-C7 113°, 0.5
3: C1-C2-C3-O4 -63°; C2-C3-O4-C5 -176°; C3-O4-C5-C6 -65°; O4-C5-C6-C7 -79°, 0.9
4: C1-C2-C3-O4 -63°; C2-C3-O4-C5 180°; C3-O4-C5-C6 -180°; O4-C5-C6-C7 1°, 3.3
5: C1-C2-C3-O4 180°; C2-C3-O4-C5 -180°; C3-O4-C5-C6 -179°; O4-C5-C6-C7 0°, 4.2

### CN(c1nn[nH]n1)c1nnnn1/C(Br)=N/OC(N)=O

1: C1-N2-C3-N4 153°; C1-N2-C8-N9 -15°; N11-N12-C13-Br14 -45°; C13-N15-O16-C17 -149°; N15-O16-C17-N18 -166°, 0.0
2: C1-N2-C3-N4 -42°; C1-N2-C8-N9 -10°; N11-N12-C13-Br14 -44°; C13-N15-O16-C17 -172°; N15-O16-C17-N18 -2°, 1.5
3: C1-N2-C3-N4 147°; C1-N2-C8-N9 -12°; N11-N12-C13-Br14 -46°; C13-N15-O16-C17 -170°; N15-O16-C17-N18 5°, 3.3
4: C1-N2-C3-N4 -23°; C1-N2-C8-N9 -15°; N11-N12-C13-Br14 -46°; C13-N15-O16-C17 -146°; N15-O16-C17-N18 -167°, 5.6
5: C1-N2-C3-N4 -28°; C1-N2-C8-N9 -15°; N11-N12-C13-Br14 125°; C13-N15-O16-C17 -178°; N15-O16-C17-N18 2°, 6.2